Enthalpies of isomers (computed, isolated molecules, 298.15 K, machine-learned potential, ±0.008 eV)

**C7H7N**

isomer: relative enthalpy (eV)
C=C/C=C/C(=C)C#N: 0.000
C=C/C=C\C(=C)C#N: 0.153

**C7H12O3**

C[C@@H](O)CC(=O)C[C@H]1CO1: 0.000
C[C@@H](O)CC(=O)C[C@@H]1CO1: 0.005